Conformers (computed, gas phase, atoms numbered as in the SMILES, hydrogens last, ±0.004 eV)

CS[C@]1(C(=O)Cc2ccc(S(=O)(=O)Nc3ccco3)o2)CCS1:

conformer: shape, ΔE (eV)
- 1: C1-S2-C3-C4 62°; S2-C3-C4-O5 -111°; C3-C4-C6-C7 -99°; C4-C6-C7-C8 -56°; C9-C10-S11-O12 -2°, 0.000
- 2: C1-S2-C3-C4 58°; S2-C3-C4-O5 -113°; C3-C4-C6-C7 -106°; C4-C6-C7-C8 105°; C9-C10-S11-O12 8°, 0.049
- 3: C1-S2-C3-C4 -65°; S2-C3-C4-O5 107°; C3-C4-C6-C7 137°; C4-C6-C7-C8 133°; C9-C10-S11-O12 21°, 0.054
- 4: C1-S2-C3-C4 61°; S2-C3-C4-O5 -114°; C3-C4-C6-C7 -111°; C4-C6-C7-C8 -50°; C9-C10-S11-O12 6°, 0.091
- 5: C1-S2-C3-C4 -63°; S2-C3-C4-O5 93°; C3-C4-C6-C7 63°; C4-C6-C7-C8 -116°; C9-C10-S11-O12 -3°, 0.108

O=C(Oc1cccc(/N=N/[C@H]2CCCNCC2)n1)N1CCCSC1:

- 1: O1-C2-O3-C4 -1°; C2-O3-C4-C5 46°; C7-C8-N9-N10 25°; N9-N10-C11-C12 133°; O1-C2-N19-C20 -171°, 0.000
- 2: O1-C2-O3-C4 -1°; C2-O3-C4-C5 49°; C7-C8-N9-N10 25°; N9-N10-C11-C12 111°; O1-C2-N19-C20 11°, 0.016
- 3: O1-C2-O3-C4 2°; C2-O3-C4-C5 50°; C7-C8-N9-N10 -30°; N9-N10-C11-C12 -24°; O1-C2-N19-C20 -12°, 0.020
- 4: O1-C2-O3-C4 2°; C2-O3-C4-C5 -52°; C7-C8-N9-N10 -154°; N9-N10-C11-C12 104°; O1-C2-N19-C20 -166°, 0.024
- 5: O1-C2-O3-C4 -2°; C2-O3-C4-C5 48°; C7-C8-N9-N10 -15°; N9-N10-C11-C12 -93°; O1-C2-N19-C20 11°, 0.070

C[C@H]1CCCC[C@H]2C[C@H](C)[C@]2(C(F)(F)F)C1:

- 1: C9-C11-C12-F13 50°, 0.000
- 2: C9-C11-C12-F13 164°, 0.109
- 3: C9-C11-C12-F13 173°, 0.150

C[C@H]1CCCC[C@H]2C[C@@H](C)[C@@]2(C(F)(F)F)C1:

- 1: C9-C11-C12-F13 -44°, 0.000
- 2: C9-C11-C12-F13 -52°, 0.025
- 3: C9-C11-C12-F13 73°, 0.080
- 4: C9-C11-C12-F13 70°, 0.098